Geometry, calculated (isolated molecules, Å, at the energy minimum)

12
C2H6BNO2
H -2.690 -0.453 0.312
C -1.745 -0.767 -0.129
N -0.793 -0.949 0.953
H -1.920 -1.741 -0.585
H -1.439 -0.060 -0.897
C 0.353 -0.386 0.901
O 0.622 0.615 -1.472
H 2.339 1.234 1.109
H 0.975 -0.589 1.780
H 1.169 1.218 -1.981
B 1.030 0.555 -0.179
O 2.099 1.322 0.187

Structure: C/N=C\B(O)O

9
C3H4N2
H -2.206 0.156 -0.215
H -1.016 -0.395 -1.422
C 0.742 -0.316 0.284
C 1.781 -0.282 1.285
N 2.644 -0.303 2.056
H -1.327 1.341 -1.164
N -0.249 0.471 0.371
C -1.245 0.372 -0.676
H 0.876 -1.043 -0.519

Structure: C/N=C/C#N

11
C3H5NO2
N -0.035 -0.373 -0.446
C 0.978 -1.395 -0.619
H 0.494 -2.369 -0.602
O -0.945 2.263 1.625
H -1.710 0.737 -0.819
O -1.932 1.466 -0.215
H 1.431 -1.271 -1.601
H 0.872 0.399 1.275
C -0.977 1.479 0.717
C 0.071 0.420 0.536
H 1.753 -1.357 0.149

Structure: C/N=C/C(=O)O

14
C4H7NO2
H -1.065 1.029 1.332
O 0.707 -0.023 -1.268
H -1.552 -2.151 2.181
H 1.743 -0.315 -2.969
H -0.074 -1.671 2.991
C 0.022 0.855 -0.542
C 1.219 0.507 -2.496
H -1.422 -0.512 2.869
N -0.317 -0.902 1.085
O -0.172 2.004 -0.857
C -0.508 0.299 0.739
C -0.881 -1.312 2.356
H 0.404 0.859 -3.124
H 1.896 1.333 -2.296

Structure: C/N=C/C(=O)OC

14
C4H7NO2
H 0.300 2.175 1.041
C -0.005 -0.366 -0.106
C -1.289 0.406 -0.190
C -0.296 2.528 0.201
H 0.512 -3.535 -0.026
O -0.272 -1.681 -0.108
N -1.435 1.660 -0.065
H -2.171 -0.199 -0.377
H 0.361 2.569 -0.667
O 1.106 0.097 -0.052
H 1.526 -2.351 -0.898
H -0.675 3.523 0.410
C 0.888 -2.519 -0.035
H 1.449 -2.306 0.871

Structure: C/N=C\C(=O)OC